**Calculated deprotonation enthalpies of C=NC(=O)COC (isolated molecules, 298.15 K, machine-learned potential, ±0.4 kcal/mol)**

ion formed	atom	deprotonation enthalpy (kcal/mol)
C=NC(=O)[CH-]OC	C	356.7